## Conformers of CC(=O)CCC(=O)C(=O)Cc1ccco1, calculated (isolated molecules, atoms numbered as in the SMILES, hydrogens last, ±0.4 kJ/mol)

conformer	shape	relative energy (kJ/mol)
1	C1-C2-C4-C5 176°; C2-C4-C5-C6 60°; C4-C5-C6-O7 52°; C5-C6-C8-O9 -22°; C6-C8-C10-C11 -66°	0.00
2	C1-C2-C4-C5 -157°; C2-C4-C5-C6 64°; C4-C5-C6-O7 2°; C5-C6-C8-O9 -30°; C6-C8-C10-C11 -70°	0.82
3	C1-C2-C4-C5 -165°; C2-C4-C5-C6 -45°; C4-C5-C6-O7 147°; C5-C6-C8-O9 -27°; C6-C8-C10-C11 180°	1.54
4	C1-C2-C4-C5 -167°; C2-C4-C5-C6 -45°; C4-C5-C6-O7 148°; C5-C6-C8-O9 -28°; C6-C8-C10-C11 -178°	1.59
5	C1-C2-C4-C5 -147°; C2-C4-C5-C6 68°; C4-C5-C6-O7 3°; C5-C6-C8-O9 -45°; C6-C8-C10-C11 -71°	2.28